# Bond dissociation enthalpies, calculated (gas phase, 298.15 K, some bonds left out, ±0.5 kcal/mol)

## CC(=O)Nc1cc(CN)[nH]n1

bond	radicals formed	bond dissociation enthalpy (kcal/mol)
C-H	CC(=O)Nc1[c]c(CN)[nH]n1 + [H] (hydrogen atom)	121.7
C-N	CC([NH])=O + NCc1c[c]n[nH]1	116.7
C-C	CC(=O)Nc1c[c][nH]n1 + [CH2]N	104.8
N-H	CC(=O)Nc1cc(C[NH])[nH]n1 + [H] (hydrogen atom)	100.1
N-H	CC(=O)[N]c1cc(CN)[nH]n1 + [H] (hydrogen atom)	98.2
C-H	[CH2]C(=O)Nc1cc(CN)[nH]n1 + [H] (hydrogen atom)	97.9
N-H	CC(=O)NC1=N[N]C(CN)=C1 + [H] (hydrogen atom)	97.7
C-C	[CH3] (methyl radical) + NCc1cc(N[C]=O)n[nH]1	88.6
C-N	C[C]=O (acetyl radical) + [NH]c1cc(CN)[nH]n1	84.2
C-H	CC(=O)Nc1cc([CH]N)[nH]n1 + [H] (hydrogen atom)	83.7
C-N	[CH2]c1cc(NC(C)=O)n[nH]1 + [NH2] (amino radical)	74.5

## O=C=NCCF

bond	radicals formed	bond dissociation enthalpy (kcal/mol)
C-F	[CH2]CN=C=O + [F] (fluorine atom)	113.3
C-H	O=C=NC[CH]F + [H] (hydrogen atom)	100.7
C-H	O=C=N[CH]CF + [H] (hydrogen atom)	93.7
C-N	[N]=C=O + [CH2]CF	92.0
C-C	[CH2]N=C=O + [CH2]F	85.7

## OC1=CC1

bond	radicals formed	bond dissociation enthalpy (kcal/mol)
C-H	OC1=[C]C1 + [H] (hydrogen atom)	112.4
C-O	[OH] (hydroxyl radical) + [C]1=CC1	106.2
C-H	OC1=C[CH]1 + [H] (hydrogen atom)	96.2

## O=C(C=CO)CC(F)(F)F

bond	radicals formed	bond dissociation enthalpy (kcal/mol)
C-F	O=C(C=CO)C[C](F)F + [F] (fluorine atom)	126.4
C-O	[CH]=CC(=O)CC(F)(F)F + [OH] (hydroxyl radical)	119.9
C-H	O=C([C]=CO)CC(F)(F)F + [H] (hydrogen atom)	117.0
C-C	O=[C]CC(F)(F)F + [CH]=CO	108.1
C-H	O=C([CH]C(F)(F)F)C=CO + [H] (hydrogen atom)	97.9
O-H	[O]C=CC(=O)CC(F)(F)F + [H] (hydrogen atom)	95.1
C-C	[CH2]C(=O)C=CO + F[C](F)F	91.5
C-C	O=[C]C=CO + [CH2]C(F)(F)F	87.5

## Nc1nnn(CCO)n1

bond	radicals formed	bond dissociation enthalpy (kcal/mol)
C-N	[NH2] (amino radical) + OCCn1n[c]nn1	116.2
O-H	Nc1nnn(CC[O])n1 + [H] (hydrogen atom)	108.0
N-H	[NH]c1nnn(CCO)n1 + [H] (hydrogen atom)	97.6
C-O	[CH2]Cn1nnc(N)n1 + [OH] (hydroxyl radical)	97.1
C-H	Nc1nnn(C[CH]O)n1 + [H] (hydrogen atom)	95.1
C-H	Nc1nnn([CH]CO)n1 + [H] (hydrogen atom)	94.0
C-N	NC1=N[N]N=N1 + [CH2]CO	87.2
C-C	[CH2]n1nnc(N)n1 + [CH2]O	82.7

## CC(=O)CNS(=O)(=O)c1cccc(C(C)C)c1

bond	radicals formed	bond dissociation enthalpy (kcal/mol)
C-H	CC(=O)CNS(=O)(=O)c1[c]ccc(C(C)C)c1 + [H] (hydrogen atom)	114.9
C-H	CC(=O)CNS(=O)(=O)c1[c]c(C(C)C)ccc1 + [H] (hydrogen atom)	113.4
C-H	CC(=O)CNS(=O)(=O)c1c[c]cc(C(C)C)c1 + [H] (hydrogen atom)	113.1
C-H	CC(=O)CNS(=O)(=O)c1cc[c]c(C(C)C)c1 + [H] (hydrogen atom)	112.6
N-H	CC(=O)C[N]S(=O)(=O)c1cccc(C(C)C)c1 + [H] (hydrogen atom)	104.3
C-C	CC(=O)CNS(=O)(=O)c1c[c]ccc1 + C[CH]C (isopropyl radical)	102.0
C-H	[CH2]C(C)c1cccc(S(=O)(=O)NCC(C)=O)c1 + [H] (hydrogen atom)	101.8
C-H	[CH2]C(=O)CNS(=O)(=O)c1cccc(C(C)C)c1 + [H] (hydrogen atom)	96.6
C-N	[CH2]C(C)=O + CC(C)c1cccc(S([NH])(=O)=O)c1	87.5
C-H	C[C](C)c1cccc(S(=O)(=O)NCC(C)=O)c1 + [H] (hydrogen atom)	87.0
C-C	[CH3] (methyl radical) + CC(C)c1cccc(S(=O)(=O)NC[C]=O)c1	86.9
C-S	CC(=O)CN[S](=O)=O + CC(C)c1c[c]ccc1	86.5
C-H	CC(=O)[CH]NS(=O)(=O)c1cccc(C(C)C)c1 + [H] (hydrogen atom)	83.0
C-C	C[C]=O (acetyl radical) + [CH2]NS(=O)(=O)c1cccc(C(C)C)c1	80.3
C-C	C[CH]c1cccc(S(=O)(=O)NCC(C)=O)c1 + [CH3] (methyl radical)	79.0
N-S	CC(=O)C[NH] + CC(C)c1cccc([S](=O)=O)c1	75.2

## C=C(C)C (isobutene)

bond	radicals formed	bond dissociation enthalpy (kcal/mol)
C-H	[CH]=C(C)C + [H] (hydrogen atom)	112.2
C-C	C=[C]C + [CH3] (methyl radical)	99.2
C-H	[CH2]C(=C)C + [H] (hydrogen atom)	89.0